Bond dissociation enthalpies (calculated, gas phase, 298.15 K, some bonds left out, machine-learned potential, ±2 kJ/mol)

NCCCC(CN)CC(N)=O

| bond | radicals formed | bond dissociation enthalpy (kJ/mol) |
| --- | --- | --- |
| C-N | amino radical ([NH2]) + [CH2]CCC(CN)CC(N)=O | 361.1 |
| C-C | [CH2]CN + [CH2]C(CN)CC(N)=O | 372.4 |
| C-C | [CH2]CCN + NC[CH]CC(N)=O | 365.4 |
| C-C | NCCC[CH]CC(N)=O + [CH2]N | 341.2 |
| C-N | [CH2]C(CCCN)CC(N)=O + amino radical ([NH2]) | 362.2 |
| C-C | NC[CH]CCCN + [CH2]C(N)=O | 367.0 |
| C-C | [CH2]C(CN)CCCN + N[C]=O | 375.2 |
| C-N | NCCCC(CN)C[C]=O + amino radical ([NH2]) | 416.8 |
| N-H | [NH]CCCC(CN)CC(N)=O + hydrogen atom ([H]) | 417.7 |
| C-H | N[CH]CCC(CN)CC(N)=O + hydrogen atom ([H]) | 378.3 |
| C-H | NC[CH]CC(CN)CC(N)=O + hydrogen atom ([H]) | 408.3 |
| C-H | NCC[CH]C(CN)CC(N)=O + hydrogen atom ([H]) | 407.6 |
| C-H | NCCC[C](CN)CC(N)=O + hydrogen atom ([H]) | 402.0 |
| C-H | N[CH]C(CCCN)CC(N)=O + hydrogen atom ([H]) | 391.0 |
| N-H | [NH]CC(CCCN)CC(N)=O + hydrogen atom ([H]) | 420.9 |
| C-H | NCCCC([CH]C(N)=O)CN + hydrogen atom ([H]) | 395.8 |
| N-H | [NH]C(=O)CC(CN)CCCN + hydrogen atom ([H]) | 470.7 |

OB(O)C1=CCC1

| bond | radicals formed | bond dissociation enthalpy (kJ/mol) |
| --- | --- | --- |
| B-O | hydroxyl radical ([OH]) + O[B]C1=CCC1 | 625.4 |
| C-B | O[B]O + [C]1=CCC1 | 491.4 |
| O-H | [O]B(O)C1=CCC1 + hydrogen atom ([H]) | 482.7 |
| C-H | OB(O)C1=[C]CC1 + hydrogen atom ([H]) | 456.5 |
| C-H | OB(O)C1=C[CH]C1 + hydrogen atom ([H]) | 368.4 |
| C-H | OB(O)C1=CC[CH]1 + hydrogen atom ([H]) | 383.9 |

CCC1CCC(O)C1

| bond | radicals formed | bond dissociation enthalpy (kJ/mol) |
| --- | --- | --- |
| C-C | methyl radical ([CH3]) + [CH2]C1CCC(O)C1 | 373.1 |
| C-C | ethyl radical ([CH2]C) + OC1C[CH]CC1 | 357.7 |
| C-O | CCC1C[CH]CC1 + hydroxyl radical ([OH]) | 388.6 |
| C-H | [CH2]CC1CCC(O)C1 + hydrogen atom ([H]) | 424.0 |
| C-H | C[CH]C1CCC(O)C1 + hydrogen atom ([H]) | 413.0 |
| C-H | CC[C]1CCC(O)C1 + hydrogen atom ([H]) | 398.4 |
| C-H | CCC1[CH]CC(O)C1 + hydrogen atom ([H]) | 406.0 |
| C-H | CCC1C[CH]C(O)C1 + hydrogen atom ([H]) | 405.7 |
| C-H | CCC1CC[C](O)C1 + hydrogen atom ([H]) | 391.9 |
| O-H | CCC1CCC([O])C1 + hydrogen atom ([H]) | 436.7 |
| C-H | CCC1[CH]C(O)CC1 + hydrogen atom ([H]) | 410.6 |

CS(=O)CCOO

| bond | radicals formed | bond dissociation enthalpy (kJ/mol) |
| --- | --- | --- |
| C-S | methyl radical ([CH3]) + O=[S]CCOO | 234.7 |
| C-S | C[S]=O + [CH2]COO | 243.0 |
| C-O | [CH2]CS(C)=O + [O]O | 300.5 |
| O-O | CS(=O)CC[O] + hydroxyl radical ([OH]) | 198.6 |
| C-H | [CH2]S(=O)CCOO + hydrogen atom ([H]) | 425.9 |
| C-H | CS(=O)[CH]COO + hydrogen atom ([H]) | 417.2 |
| O-H | CS(=O)CCO[O] + hydrogen atom ([H]) | 373.8 |

CN(CC(=O)O)C(=O)CC(F)(F)F

| bond | radicals formed | bond dissociation enthalpy (kJ/mol) |
| --- | --- | --- |
| C-N | methyl radical ([CH3]) + O=C(O)C[N]C(=O)CC(F)(F)F | 379.7 |
| C-N | C[N]C(=O)CC(F)(F)F + [CH2]C(=O)O | 356.0 |
| C-C | [CH2]N(C)C(=O)CC(F)(F)F + O=[C]O | 354.6 |
| C-O | CN(C[C]=O)C(=O)CC(F)(F)F + hydroxyl radical ([OH]) | 458.7 |
| C-N | C[N]CC(=O)O + O=[C]CC(F)(F)F | 381.3 |
| C-C | CN([C]=O)CC(=O)O + [CH2]C(F)(F)F | 360.6 |
| C-C | [CH2]C(=O)N(C)CC(=O)O + F[C](F)F | 393.4 |
| C-F | CN(CC(=O)O)C(=O)C[C](F)F + fluorine atom ([F]) | 529.7 |
| C-H | [CH2]N(CC(=O)O)C(=O)CC(F)(F)F + hydrogen atom ([H]) | 395.2 |
| C-H | CN([CH]C(=O)O)C(=O)CC(F)(F)F + hydrogen atom ([H]) | 370.4 |
| O-H | CN(CC([O])=O)C(=O)CC(F)(F)F + hydrogen atom ([H]) | 465.7 |
| C-H | CN(CC(=O)O)C(=O)[CH]C(F)(F)F + hydrogen atom ([H]) | 421.0 |

NCC(O)C(=O)OCS

| bond | radicals formed | bond dissociation enthalpy (kJ/mol) |
| --- | --- | --- |
| C-N | amino radical ([NH2]) + [CH2]C(O)C(=O)OCS | 371.4 |
| C-C | [CH2]N + O=C([CH]O)OCS | 294.3 |
| C-O | NC[CH]C(=O)OCS + hydroxyl radical ([OH]) | 385.4 |
| C-C | NC[CH]O + O=[C]OCS | 374.1 |
| C-O | NCC(O)[C]=O + [O]CS | 422.0 |
| C-O | NCC(O)C([O])=O + [CH2]S | 350.6 |
| C-S | [CH2]OC(=O)C(O)CN + sulfanyl radical ([SH]) | 314.1 |
| N-H | [NH]CC(O)C(=O)OCS + hydrogen atom ([H]) | 426.5 |
| C-H | N[CH]C(O)C(=O)OCS + hydrogen atom ([H]) | 388.6 |
| C-H | NC[C](O)C(=O)OCS + hydrogen atom ([H]) | 358.3 |
| O-H | NCC([O])C(=O)OCS + hydrogen atom ([H]) | 465.5 |
| C-H | NCC(O)C(=O)O[CH]S + hydrogen atom ([H]) | 414.5 |
| S-H | NCC(O)C(=O)OC[S] + hydrogen atom ([H]) | 367.6 |

C=CCC(O)C=CCN

| bond | radicals formed | bond dissociation enthalpy (kJ/mol) |
| --- | --- | --- |
| C-C | vinyl radical ([CH]=C) + [CH2]C(O)C=CCN | 428.5 |
| C-C | allyl radical ([CH2]C=C) + NCC=C[CH]O | 217.8 |
| C-O | C=CC[CH]C=CCN + hydroxyl radical ([OH]) | 345.0 |
| C-C | C=CC[CH]O + [CH]=CCN | 406.9 |
| C-C | [CH]=CC(O)CC=C + [CH2]N | 394.3 |
| C-N | [CH2]C=CC(O)CC=C + amino radical ([NH2]) | 298.1 |
| C-H | [CH]=CCC(O)C=CCN + hydrogen atom ([H]) | 465.3 |
| C-H | C=[C]CC(O)C=CCN + hydrogen atom ([H]) | 451.0 |
| C-H | C=C[CH]C(O)C=CCN + hydrogen atom ([H]) | 365.1 |
| C-H | C=CC[C](O)C=CCN + hydrogen atom ([H]) | 312.0 |
| O-H | C=CCC([O])C=CCN + hydrogen atom ([H]) | 448.3 |
| C-H | C=CCC(O)[C]=CCN + hydrogen atom ([H]) | 448.6 |
| C-H | C=CCC(O)C=[C]CN + hydrogen atom ([H]) | 448.9 |
| C-H | C=CCC(O)C=C[CH]N + hydrogen atom ([H]) | 323.9 |
| N-H | C=CCC(O)C=CC[NH] + hydrogen atom ([H]) | 422.6 |

C=CC(OCC=COC(C)=O)SC

| bond | radicals formed | bond dissociation enthalpy (kJ/mol) |
| --- | --- | --- |
| C-C | vinyl radical ([CH]=C) + CS[CH]OCC=COC(C)=O | 395.6 |
| C-O | C=C[CH]SC + CC(=O)OC=CC[O] | 291.2 |
| C-O | C=CC([O])SC + [CH2]C=COC(C)=O | 277.1 |
| C-C | [CH2]OC(C=C)SC + [CH]=COC(C)=O | 418.4 |
| C-O | [CH]=CCOC(C=C)SC + CC([O])=O | 420.4 |
| C-O | C=CC(OCC=C[O])SC + acetyl radical (C[C]=O) | 312.9 |
| C-C | C=CC(OCC=CO[C]=O)SC + methyl radical ([CH3]) | 401.3 |
| C-S | C=C[CH]OCC=COC(C)=O + C[S] | 235.1 |
| C-S | C=CC([S])OCC=COC(C)=O + methyl radical ([CH3]) | 310.4 |
| C-H | [CH]=CC(OCC=COC(C)=O)SC + hydrogen atom ([H]) | 464.8 |
| C-H | C=[C]C(OCC=COC(C)=O)SC + hydrogen atom ([H]) | 458.9 |
| C-H | C=C[C](OCC=COC(C)=O)SC + hydrogen atom ([H]) | 344.2 |
| C-H | C=CC(O[CH]C=COC(C)=O)SC + hydrogen atom ([H]) | 352.3 |
| C-H | C=CC(OC[C]=COC(C)=O)SC + hydrogen atom ([H]) | 470.9 |
| C-H | C=CC(OCC=[C]OC(C)=O)SC + hydrogen atom ([H]) | 463.9 |
| C-H | [CH2]C(=O)OC=CCOC(C=C)SC + hydrogen atom ([H]) | 411.1 |
| C-H | [CH2]SC(C=C)OCC=COC(C)=O + hydrogen atom ([H]) | 394.1 |